**Calculated bond lengths and angles of Fc1ccc([C@@H]2C=CCC[C@H]2c2cccs2)cc1 (gas phase, atoms numbered as in the SMILES, hydrogens last)**

{"bond": "F1-C2", "length_angstrom": 1.345}
{"bond": "C2:C3", "length_angstrom": 1.382}
{"bond": "C3:C4", "length_angstrom": 1.391}
{"bond": "C4:C5", "length_angstrom": 1.394}
{"bond": "C5-C6", "length_angstrom": 1.510}
{"bond": "C6-C7", "length_angstrom": 1.507}
{"bond": "C7=C8", "length_angstrom": 1.334}
{"bond": "C8-C9", "length_angstrom": 1.500}
{"bond": "C9-C10", "length_angstrom": 1.523}
{"bond": "C10-C11", "length_angstrom": 1.529}
{"bond": "C11-C12", "length_angstrom": 1.496}
{"bond": "C12:C13", "length_angstrom": 1.367}
{"bond": "C13:C14", "length_angstrom": 1.423}
{"bond": "C14:C15", "length_angstrom": 1.364}
{"bond": "C15:S16", "length_angstrom": 1.715}
{"bond": "C5:C17", "length_angstrom": 1.395}
{"bond": "C17:C18", "length_angstrom": 1.390}
{"bond": "C18:C2", "length_angstrom": 1.383}
{"bond": "C11-C6", "length_angstrom": 1.545}
{"bond": "S16:C12", "length_angstrom": 1.725}

{"angle": "F1-C2-C3", "value_degrees": 119.0}
{"angle": "F1-C2-C18", "value_degrees": 118.8}
{"angle": "C3-C2-C18", "value_degrees": 122.2}
{"angle": "C2-C3-C4", "value_degrees": 118.4}
{"angle": "C3-C4-C5", "value_degrees": 121.2}
{"angle": "C4-C5-C6", "value_degrees": 120.6}
{"angle": "C4-C5-C17", "value_degrees": 118.6}
{"angle": "C6-C5-C17", "value_degrees": 120.7}
{"angle": "C5-C6-C7", "value_degrees": 112.1}
{"angle": "C5-C6-C11", "value_degrees": 110.7}
{"angle": "C7-C6-C11", "value_degrees": 110.6}
{"angle": "C6-C7-C8", "value_degrees": 124.0}
{"angle": "C7-C8-C9", "value_degrees": 123.4}
{"angle": "C8-C9-C10", "value_degrees": 111.6}